# Computed enthalpies of homolysis (isolated molecules, 298.15 K, ±0.6 kcal/mol)

## CSc1cccc(NCN(C)C)c1

| bond | radicals formed | enthalpy of homolysis (kcal/mol) |
| --- | --- | --- |
| C-S | [CH3] + CN(C)CNc1cccc([S])c1 | 66.7 |
| C-N | CSc1cccc([NH])c1 + [CH2]N(C)C | 67.3 |
| C-N | [CH2]Nc1cccc(SC)c1 + C[N]C | 73.3 |
| C-N | C[N]CNc1cccc(SC)c1 + [CH3] | 80.5 |
| C-S | C[S] + CN(C)CNc1c[c]ccc1 | 86.0 |
| N-H | CSc1cccc([N]CN(C)C)c1 + [H] | 88.5 |
| C-H | CSc1cccc(N[CH]N(C)C)c1 + [H] | 91.5 |
| C-H | [CH2]N(C)CNc1cccc(SC)c1 + [H] | 92.5 |
| C-H | [CH2]Sc1cccc(NCN(C)C)c1 + [H] | 93.4 |
| C-N | CSc1c[c]ccc1 + CN(C)C[NH] | 100.9 |
| C-H | CSc1[c]c(NCN(C)C)ccc1 + [H] | 111.9 |
| C-H | CSc1c[c]cc(NCN(C)C)c1 + [H] | 112.0 |
| C-H | CSc1[c]ccc(NCN(C)C)c1 + [H] | 112.8 |
| C-H | CSc1cc[c]c(NCN(C)C)c1 + [H] | 114.0 |

## CSc1cccc(NCN)c1

| bond | radicals formed | enthalpy of homolysis (kcal/mol) |
| --- | --- | --- |
| C-S | [CH3] + NCNc1cccc([S])c1 | 67.1 |
| C-N | CSc1cccc([NH])c1 + [CH2]N | 69.1 |
| C-N | [CH2]Nc1cccc(SC)c1 + [NH2] | 80.2 |
| C-S | C[S] + NCNc1c[c]ccc1 | 86.4 |
| N-H | CSc1cccc([N]CN)c1 + [H] | 88.8 |
| C-H | CSc1cccc(N[CH]N)c1 + [H] | 91.6 |
| C-H | [CH2]Sc1cccc(NCN)c1 + [H] | 93.9 |
| C-N | CSc1c[c]ccc1 + [NH]CN | 100.5 |
| N-H | CSc1cccc(NC[NH])c1 + [H] | 101.5 |
| C-H | CSc1[c]c(NCN)ccc1 + [H] | 111.5 |
| C-H | CSc1c[c]cc(NCN)c1 + [H] | 112.2 |
| C-H | CSc1[c]ccc(NCN)c1 + [H] | 113.3 |
| C-H | CSc1cc[c]c(NCN)c1 + [H] | 113.4 |

## CSc1cccc(NCO)c1

| bond | radicals formed | enthalpy of homolysis (kcal/mol) |
| --- | --- | --- |
| C-S | [CH3] + OCNc1cccc([S])c1 | 67.7 |
| C-N | CSc1cccc([NH])c1 + [CH2]O | 74.6 |
| C-S | C[S] + OCNc1c[c]ccc1 | 86.5 |
| C-O | [CH2]Nc1cccc(SC)c1 + [OH] | 90.0 |
| N-H | CSc1cccc([N]CO)c1 + [H] | 91.4 |
| C-H | CSc1cccc(N[CH]O)c1 + [H] | 94.0 |
| C-H | [CH2]Sc1cccc(NCO)c1 + [H] | 94.0 |
| C-N | CSc1c[c]ccc1 + [NH]CO | 101.2 |
| O-H | CSc1cccc(NC[O])c1 + [H] | 106.7 |
| C-H | CSc1c[c]cc(NCO)c1 + [H] | 112.4 |
| C-H | CSc1cc[c]c(NCO)c1 + [H] | 112.7 |
| C-H | CSc1[c]c(NCO)ccc1 + [H] | 113.1 |
| C-H | CSc1[c]ccc(NCO)c1 + [H] | 113.4 |

## CSc1cccc(NCOC(C)=O)c1

| bond | radicals formed | enthalpy of homolysis (kcal/mol) |
| --- | --- | --- |
| C-S | [CH3] + CC(=O)OCNc1cccc([S])c1 | 67.1 |
| C-N | CSc1cccc([NH])c1 + [CH2]OC(C)=O | 77.9 |
| C-O | [CH2]Nc1cccc(SC)c1 + CC([O])=O | 85.3 |
| C-S | C[S] + CC(=O)OCNc1c[c]ccc1 | 86.4 |
| N-H | CSc1cccc([N]COC(C)=O)c1 + [H] | 92.6 |
| C-H | [CH2]Sc1cccc(NCOC(C)=O)c1 + [H] | 93.9 |
| C-C | CSc1cccc(NCO[C]=O)c1 + [CH3] | 94.0 |
| C-H | CSc1cccc(N[CH]OC(C)=O)c1 + [H] | 97.5 |
| C-H | [CH2]C(=O)OCNc1cccc(SC)c1 + [H] | 98.7 |
| C-O | CSc1cccc(NC[O])c1 + C[C]=O | 102.1 |
| C-N | CSc1c[c]ccc1 + CC(=O)OC[NH] | 104.3 |
| C-H | CSc1c[c]cc(NCOC(C)=O)c1 + [H] | 112.4 |
| C-H | CSc1[c]c(NCOC(C)=O)ccc1 + [H] | 113.0 |
| C-H | CSc1[c]ccc(NCOC(C)=O)c1 + [H] | 113.2 |
| C-H | CSc1cc[c]c(NCOC(C)=O)c1 + [H] | 113.4 |

## CSc1cccc(NCS(C)(=O)=O)c1

| bond | radicals formed | enthalpy of homolysis (kcal/mol) |
| --- | --- | --- |
| C-S | [CH2]Nc1cccc(SC)c1 + C[S](=O)=O | 63.7 |
| C-S | [CH3] + CS(=O)(=O)CNc1cccc([S])c1 | 67.9 |
| C-S | CSc1cccc(NC[S](=O)=O)c1 + [CH3] | 68.5 |
| C-N | CSc1cccc([NH])c1 + [CH2]S(C)(=O)=O | 76.4 |
| C-S | C[S] + CS(=O)(=O)CNc1c[c]ccc1 | 86.7 |
| C-H | CSc1cccc(N[CH]S(C)(=O)=O)c1 + [H] | 88.0 |
| N-H | CSc1cccc([N]CS(C)(=O)=O)c1 + [H] | 90.5 |
| C-H | [CH2]Sc1cccc(NCS(C)(=O)=O)c1 + [H] | 94.2 |
| C-N | CSc1c[c]ccc1 + CS(=O)(=O)C[NH] | 102.0 |
| C-H | [CH2]S(=O)(=O)CNc1cccc(SC)c1 + [H] | 104.2 |
| C-H | CSc1[c]c(NCS(C)(=O)=O)ccc1 + [H] | 112.5 |
| C-H | CSc1c[c]cc(NCS(C)(=O)=O)c1 + [H] | 112.6 |
| C-H | CSc1cc[c]c(NCS(C)(=O)=O)c1 + [H] | 112.9 |
| C-H | CSc1[c]ccc(NCS(C)(=O)=O)c1 + [H] | 113.3 |

## Cc1cccc(NCC#N)c1

| bond | radicals formed | enthalpy of homolysis (kcal/mol) |
| --- | --- | --- |
| C-N | Cc1cccc([NH])c1 + [CH2]C#N | 63.2 |
| C-H | Cc1cccc(N[CH]C#N)c1 + [H] | 81.5 |
| N-H | Cc1cccc([N]CC#N)c1 + [H] | 88.5 |
| C-H | [CH2]c1cccc(NCC#N)c1 + [H] | 89.6 |
| C-N | Cc1c[c]ccc1 + N#CC[NH] | 101.3 |
| C-C | [CH3] + N#CCNc1c[c]ccc1 | 103.4 |
| C-C | [CH2]Nc1cccc(C)c1 + [C]#N | 108.8 |
| C-H | Cc1[c]c(NCC#N)ccc1 + [H] | 112.2 |
| C-H | Cc1c[c]cc(NCC#N)c1 + [H] | 112.6 |
| C-H | Cc1cc[c]c(NCC#N)c1 + [H] | 112.8 |
| C-H | Cc1[c]ccc(NCC#N)c1 + [H] | 113.7 |

## Cc1cccc(NCC(C)C)c1

| bond | radicals formed | enthalpy of homolysis (kcal/mol) |
| --- | --- | --- |
| C-N | Cc1cccc([NH])c1 + [CH2]C(C)C | 73.2 |
| C-C | [CH2]Nc1cccc(C)c1 + C[CH]C | 79.3 |
| N-H | Cc1cccc([N]CC(C)C)c1 + [H] | 87.5 |
| C-C | C[CH]CNc1cccc(C)c1 + [CH3] | 88.9 |
| C-H | [CH2]c1cccc(NCC(C)C)c1 + [H] | 89.9 |
| C-H | Cc1cccc(N[CH]C(C)C)c1 + [H] | 91.2 |
| C-H | C[C](C)CNc1cccc(C)c1 + [H] | 96.8 |
| C-N | Cc1c[c]ccc1 + CC(C)C[NH] | 100.0 |
| C-H | [CH2]C(C)CNc1cccc(C)c1 + [H] | 101.7 |
| C-C | [CH3] + CC(C)CNc1c[c]ccc1 | 102.7 |
| C-H | Cc1c[c]cc(NCC(C)C)c1 + [H] | 112.1 |
| C-H | Cc1[c]c(NCC(C)C)ccc1 + [H] | 112.2 |
| C-H | Cc1cc[c]c(NCC(C)C)c1 + [H] | 112.6 |
| C-H | Cc1[c]ccc(NCC(C)C)c1 + [H] | 113.5 |

## Cc1cccc(NCC(F)(F)F)c1

| bond | radicals formed | enthalpy of homolysis (kcal/mol) |
| --- | --- | --- |
| C-N | Cc1cccc([NH])c1 + [CH2]C(F)(F)F | 73.4 |
| N-H | Cc1cccc([N]CC(F)(F)F)c1 + [H] | 87.3 |
| C-H | [CH2]c1cccc(NCC(F)(F)F)c1 + [H] | 89.6 |
| C-H | Cc1cccc(N[CH]C(F)(F)F)c1 + [H] | 89.8 |
| C-C | [CH2]Nc1cccc(C)c1 + F[C](F)F | 89.8 |
| C-N | Cc1c[c]ccc1 + [NH]CC(F)(F)F | 100.5 |
| C-C | [CH3] + FC(F)(F)CNc1c[c]ccc1 | 103.2 |
| C-H | Cc1[c]c(NCC(F)(F)F)ccc1 + [H] | 111.9 |
| C-H | Cc1cc[c]c(NCC(F)(F)F)c1 + [H] | 112.3 |
| C-H | Cc1c[c]cc(NCC(F)(F)F)c1 + [H] | 112.4 |
| C-H | Cc1[c]ccc(NCC(F)(F)F)c1 + [H] | 113.7 |
| C-F | Cc1cccc(NC[C](F)F)c1 + [F] | 126.8 |